Computed positions (Å) and forces (eV/Å, ±0.009), distorted molecules. Atoms in the order of the SMILES, hydrogens last

## C=C(CO/C=C\c1ccc(F)cc1)C(=O)OC

Energy above the relaxed shape: 0.466 eV

Positions:
C1 0.094 -0.610 1.803
C2 0.617 -1.699 1.208
C3 0.773 -1.833 -0.253
O4 0.312 -0.735 -0.950
C5 1.230 0.284 -1.059
C6 0.915 1.558 -1.416
C7 -0.403 2.113 -1.778
C8 -0.459 3.451 -2.111
C9 -1.662 4.074 -2.451
C10 -2.759 3.316 -2.436
F11 -3.948 3.893 -2.772
C12 -2.794 1.992 -2.153
C13 -1.579 1.402 -1.857
C14 1.129 -2.843 2.008
O15 1.661 -3.809 1.509
O16 0.978 -2.694 3.326
C17 1.519 -3.779 4.123
H18 -0.003 -0.545 2.883
H19 -0.321 0.235 1.213
H20 0.195 -2.698 -0.592
H21 1.820 -2.044 -0.490
H22 2.247 0.007 -0.799
H23 1.737 2.225 -1.439
H24 0.492 4.052 -2.104
H25 -1.682 5.098 -2.709
H26 -3.694 1.443 -2.174
H27 -1.572 0.283 -1.592
H28 1.354 -3.559 5.205
H29 2.549 -3.952 3.951
H30 0.977 -4.705 3.859

Forces:
C1 -0.467 0.306 -0.433
C2 -0.259 0.785 1.354
C3 0.261 -1.370 -0.229
O4 0.114 1.437 -0.764
C5 -0.649 0.732 0.014
C6 -0.841 -1.757 0.178
C7 1.302 -0.052 0.005
C8 1.091 1.670 -0.123
C9 2.422 0.182 0.356
C10 -3.024 0.432 -0.717
F11 0.265 0.042 0.112
C12 1.225 -0.603 0.224
C13 -0.781 -3.392 1.076
C14 0.294 -0.124 -0.120
O15 -0.093 0.056 -0.098
O16 0.321 -0.171 0.782
C17 -1.700 -0.448 0.598
H18 0.110 -0.114 -0.262
H19 0.517 -0.772 0.401
H20 0.115 0.071 -0.036
H21 0.002 -0.043 -0.037
H22 -0.056 0.051 -0.060
H23 0.646 0.562 -0.089
H24 -1.152 -0.637 -0.011
H25 -0.170 0.832 -0.216
H26 -0.755 -0.414 -0.049
H27 0.030 1.971 -0.545
H28 -0.024 0.175 -1.122
H29 0.982 0.146 -0.375
H30 0.270 0.444 0.184

## C[Si](C)(C)/N=C\C=C\c1ccc(Cl)cc1

Energy above the relaxed shape: 8.314 eV

Positions:
C1 -1.843 1.702 1.909
Si2 -0.250 2.583 1.854
C3 -0.314 4.116 2.380
C4 1.073 1.505 2.638
N5 0.214 2.701 0.112
C6 0.378 1.793 -1.004
C7 0.327 0.359 -0.833
C8 0.397 -0.402 -1.953
C9 0.222 -1.902 -1.889
C10 -0.051 -2.601 -0.930
C11 -0.137 -4.044 -0.884
C12 0.059 -4.628 -2.085
Cl13 0.126 -6.174 -2.101
C14 0.439 -3.859 -3.262
C15 0.641 -2.493 -3.046
H16 -2.214 1.708 2.774
H17 -2.656 2.222 1.214
H18 -1.964 0.715 1.422
H19 -0.494 4.109 3.503
H20 0.738 4.726 2.325
H21 -0.964 4.904 1.975
H22 2.002 1.945 2.450
H23 1.255 0.480 2.182
H24 0.877 1.458 3.606
H25 0.665 2.174 -2.009
H26 -0.139 0.038 0.141
H27 0.641 0.050 -2.569
H28 -0.341 -2.077 0.092
H29 -0.566 -4.582 -0.074
H30 0.700 -4.392 -4.138
H31 0.902 -1.899 -3.978

Forces:
C1 -0.338 0.400 -8.569
Si2 1.583 -7.802 -5.513
C3 2.103 9.222 4.280
C4 -0.196 -0.988 -4.428
N5 0.496 -3.033 -4.944
C6 0.016 3.624 5.515
C7 -2.133 0.124 0.499
C8 -7.029 -13.186 20.845
C9 3.711 8.388 -8.381
C10 -4.220 -5.651 12.811
C11 -0.512 3.525 -0.933
C12 1.031 5.420 -1.539
Cl13 -0.050 -7.348 -0.754
C14 0.185 0.712 2.929
C15 -0.451 -2.108 -5.033
H16 -3.173 -0.303 7.071
H17 1.649 -0.277 1.438
H18 0.834 0.138 0.682
H19 0.012 0.092 -1.050
H20 -2.111 -1.827 0.029
H21 -0.246 -0.766 -0.090
H22 1.565 1.115 0.091
H23 -0.957 1.083 0.571
H24 -0.434 -0.586 4.492
H25 -0.295 0.119 0.874
H26 1.060 0.040 -1.035
H27 7.023 11.918 -19.216
H28 0.613 -1.073 -2.059
H29 0.230 -0.205 0.706
H30 0.141 -0.214 -0.792
H31 -0.108 -0.554 1.501

## C=C/N=C/C=C/O

Energy above the relaxed shape: 0.215 eV

Positions:
C1 1.051 2.846 1.358
C2 0.513 2.030 0.448
N3 0.414 0.656 0.674
C4 -0.124 -0.039 -0.262
C5 -0.285 -1.467 -0.147
C6 -0.852 -2.179 -1.131
O7 -1.028 -3.543 -1.068
H8 1.123 3.907 1.174
H9 1.418 2.451 2.293
H10 0.138 2.420 -0.499
H11 -0.480 0.431 -1.187
H12 0.069 -1.938 0.762
H13 -1.209 -1.721 -2.043
H14 -0.724 -3.883 -0.310

Forces:
C1 -0.024 -0.006 -0.030
C2 0.025 0.026 0.023
N3 -0.021 0.005 -0.018
C4 0.019 0.034 0.002
C5 -0.019 0.113 -0.076
C6 0.188 -0.987 0.711
O7 -1.938 2.782 -5.036
H8 -0.001 -0.007 0.001
H9 0.011 -0.007 0.013
H10 -0.002 -0.008 0.000
H11 -0.002 0.001 0.011
H12 -0.011 0.014 -0.023
H13 -0.053 -0.294 -0.015
H14 1.825 -1.665 4.437

## C=C(C)[C@H]1C[C@@H]1C(F)(F)F

Energy above the relaxed shape: 1.828 eV

Positions:
C1 0.056 0.969 -2.266
C2 -0.526 0.492 -1.096
C3 -1.972 0.911 -0.727
C4 -0.019 -0.515 -0.237
C5 1.493 -0.802 -0.111
C6 0.780 -0.009 1.039
C7 0.603 -0.841 2.231
F8 0.427 -2.115 2.086
F9 1.630 -0.730 3.097
F10 -0.485 -0.285 2.939
H11 -0.374 1.665 -2.799
H12 0.958 0.528 -2.496
H13 -2.385 1.728 -1.317
H14 -2.626 0.087 -0.602
H15 -1.924 1.323 0.339
H16 -0.583 -1.420 -0.060
H17 1.866 -1.832 -0.011
H18 2.142 -0.163 -0.738
H19 0.882 0.898 1.074

Forces:
C1 -0.241 -4.042 5.978
C2 -2.216 2.300 -3.598
C3 1.914 1.695 2.058
C4 3.337 -1.581 2.215
C5 -0.476 1.700 -0.560
C6 -1.017 -12.166 -3.499
C7 -0.725 2.809 2.729
F8 -0.727 -0.959 -0.719
F9 0.201 0.227 -0.178
F10 0.804 -1.133 -0.631
H11 -2.072 3.382 -2.768
H12 1.902 -0.438 -0.872
H13 0.034 -0.379 -0.303
H14 -0.641 -0.904 -0.450
H15 -0.019 -0.358 -1.178
H16 -0.433 0.248 0.029
H17 -0.488 0.697 0.365
H18 -0.427 -0.517 0.466
H19 1.292 9.419 0.917

## O=Cc1ccnc(C(F)F)n1

Energy above the relaxed shape: 1.032 eV

Positions:
O1 3.210 1.043 1.035
C2 2.611 0.108 0.586
C3 1.036 0.276 0.407
C4 0.501 1.546 0.527
C5 -0.862 1.661 0.229
N6 -1.544 0.657 -0.191
C7 -0.890 -0.459 -0.330
C8 -1.596 -1.757 -0.798
F9 -1.632 -2.747 0.078
F10 -1.202 -2.217 -1.965
N11 0.397 -0.709 -0.054
H12 2.908 -0.879 0.469
H13 1.109 2.336 0.886
H14 -1.469 2.571 0.338
H15 -2.685 -1.490 -1.057

Forces:
O1 1.062 -0.059 -0.281
C2 -3.957 2.265 1.420
C3 4.279 2.654 0.122
C4 -1.200 0.126 0.277
C5 1.353 2.753 1.133
N6 -1.924 -2.075 -1.081
C7 0.680 -3.566 -0.236
C8 -4.833 2.779 -0.736
F9 0.838 -0.390 0.875
F10 1.985 -0.652 -1.243
N11 -1.923 -2.390 -0.979
H12 1.308 -1.990 -0.583
H13 0.308 0.663 0.186
H14 0.816 -0.127 0.043
H15 1.206 0.007 1.084

## C#C[C@H](C=C)N/C=C/[S@](C)=O

Energy above the relaxed shape: 2.552 eV

Positions:
C1 0.349 -2.501 -3.583
C2 0.218 -1.681 -2.710
C3 0.072 -0.692 -1.639
C4 1.229 0.284 -1.676
C5 1.843 0.254 -0.651
N6 -0.068 -1.374 -0.368
C7 -0.733 -0.784 0.675
C8 -1.062 0.511 0.781
S9 -1.948 1.011 2.225
C10 -0.667 2.072 2.911
O11 -2.028 -0.171 3.119
H12 0.463 -3.223 -4.354
H13 -0.848 -0.123 -1.836
H14 1.318 0.846 -2.598
H15 2.890 1.182 -0.765
H16 1.995 -0.092 0.243
H17 -0.132 -2.375 -0.423
H18 -0.987 -1.442 1.498
H19 -0.861 1.273 0.042
H20 -1.058 2.499 3.831
H21 0.207 1.455 3.108
H22 -0.436 2.861 2.197

Forces:
C1 0.029 -0.036 -0.037
C2 -0.123 -0.028 0.046
C3 -1.178 -0.403 -1.102
C4 -6.729 -1.757 -7.312
C5 10.867 7.321 3.104
N6 -0.086 -0.057 -0.047
C7 -0.025 -0.017 -0.012
C8 0.014 -0.009 0.043
S9 -0.002 0.015 0.000
C10 -0.016 -0.023 0.002
O11 0.006 -0.003 -0.004
H12 0.005 0.013 0.003
H13 -0.070 -0.078 0.007
H14 0.350 0.102 0.365
H15 -2.672 -2.486 0.543
H16 -0.363 -2.619 4.434
H17 0.000 0.031 -0.017
H18 -0.004 0.007 -0.001
H19 -0.012 0.007 -0.011
H20 0.000 0.000 0.006
H21 0.006 -0.005 0.008
H22 0.003 0.024 -0.015